Conformers (calculated, gas phase, atoms numbered as in the SMILES, hydrogens last, from a machine-learned potential, ±0.1 kcal/mol)

**C=C[C@@H]1C[C@@H](O)OC1=O**

| conformer | shape | energy above the lowest (kcal/mol) |
| --- | --- | --- |
| 1 | C1-C2-C3-C4 -15°; C4-C5-O6-H17 174° | 0.00 |
| 2 | C1-C2-C3-C4 -120°; C4-C5-O6-H17 173° | 0.44 |
| 3 | C1-C2-C3-C4 115°; C4-C5-O6-H17 174° | 1.22 |
| 4 | C1-C2-C3-C4 -3°; C4-C5-O6-H17 -176° | 2.16 |
| 5 | C1-C2-C3-C4 -130°; C4-C5-O6-H17 -177° | 2.75 |

**C=C[C@@H]1C[C@H](O)OC1=O**

| conformer | shape | energy above the lowest (kcal/mol) |
| --- | --- | --- |
| 1 | C1-C2-C3-C4 -131°; C4-C5-O6-H17 -174° | 0.00 |
| 2 | C1-C2-C3-C4 -15°; C4-C5-O6-H17 177° | 0.56 |
| 3 | C1-C2-C3-C4 3°; C4-C5-O6-H17 -174° | 0.59 |
| 4 | C1-C2-C3-C4 -120°; C4-C5-O6-H17 177° | 0.94 |
| 5 | C1-C2-C3-C4 -117°; C4-C5-O6-H17 -54° | 1.78 |

**C=CO[C@@H](/C=C/[N+](=O)[O-])COC**

| conformer | shape | energy above the lowest (kcal/mol) |
| --- | --- | --- |
| 1 | C1-C2-O3-C4 -8°; C2-O3-C4-C5 84°; O3-C4-C5-C6 2°; C5-C6-N7-O8 -180°; O3-C4-C10-O11 177° | 0.00 |
| 2 | C1-C2-O3-C4 0°; C2-O3-C4-C5 72°; O3-C4-C5-C6 -160°; C5-C6-N7-O8 0°; O3-C4-C10-O11 172° | 0.83 |
| 3 | C1-C2-O3-C4 -169°; C2-O3-C4-C5 81°; O3-C4-C5-C6 2°; C5-C6-N7-O8 2°; O3-C4-C10-O11 178° | 0.99 |
| 4 | C1-C2-O3-C4 -6°; C2-O3-C4-C5 81°; O3-C4-C5-C6 10°; C5-C6-N7-O8 -179°; O3-C4-C10-O11 77° | 1.35 |
| 5 | C1-C2-O3-C4 -8°; C2-O3-C4-C5 83°; O3-C4-C5-C6 7°; C5-C6-N7-O8 0°; O3-C4-C10-O11 68° | 1.78 |

**C=CO[C@@H](/C=C\[N+](=O)[O-])COC**

| conformer | shape | energy above the lowest (kcal/mol) |
| --- | --- | --- |
| 1 | C1-C2-O3-C4 0°; C2-O3-C4-C5 74°; O3-C4-C5-C6 -156°; C5-C6-N7-O8 -9°; O3-C4-C10-O11 -70° | 0.00 |
| 2 | C1-C2-O3-C4 0°; C2-O3-C4-C5 75°; O3-C4-C5-C6 -159°; C5-C6-N7-O8 -157°; O3-C4-C10-O11 177° | 0.54 |
| 3 | C1-C2-O3-C4 -2°; C2-O3-C4-C5 76°; O3-C4-C5-C6 -162°; C5-C6-N7-O8 -5°; O3-C4-C10-O11 68° | 0.71 |
| 4 | C1-C2-O3-C4 0°; C2-O3-C4-C5 74°; O3-C4-C5-C6 -156°; C5-C6-N7-O8 171°; O3-C4-C10-O11 -72° | 0.74 |
| 5 | C1-C2-O3-C4 159°; C2-O3-C4-C5 163°; O3-C4-C5-C6 -152°; C5-C6-N7-O8 168°; O3-C4-C10-O11 -67° | 1.97 |

**CCOCc1c(Cl)nc(C(C)=O)c(OC(F)(F)F)c1O/C=N/O**

| conformer | shape | energy above the lowest (kcal/mol) |
| --- | --- | --- |
| 1 | C1-C2-O3-C4 179°; C2-O3-C4-C5 174°; O3-C4-C5-C6 -82°; N8-C9-C10-C11 23°; C9-C13-O14-C15 87° | 0.00 |
| 2 | C1-C2-O3-C4 179°; C2-O3-C4-C5 73°; O3-C4-C5-C6 71°; N8-C9-C10-C11 -2°; C9-C13-O14-C15 89° | 0.72 |
| 3 | C1-C2-O3-C4 -74°; C2-O3-C4-C5 -71°; O3-C4-C5-C6 -76°; N8-C9-C10-C11 0°; C9-C13-O14-C15 90° | 0.98 |
| 4 | C1-C2-O3-C4 78°; C2-O3-C4-C5 -175°; O3-C4-C5-C6 82°; N8-C9-C10-C11 1°; C9-C13-O14-C15 -90° | 1.36 |

**CCOCc1c(Cl)nc(C(C)=O)c(OC(F)(F)F)c1O/C=N\O**

| conformer | shape | energy above the lowest (kcal/mol) |
| --- | --- | --- |
| 1 | C1-C2-O3-C4 180°; C2-O3-C4-C5 -178°; O3-C4-C5-C6 -86°; N8-C9-C10-C11 29°; C9-C13-O14-C15 89° | 0.00 |
| 2 | C1-C2-O3-C4 -176°; C2-O3-C4-C5 -72°; O3-C4-C5-C6 -77°; N8-C9-C10-C11 32°; C9-C13-O14-C15 86° | 0.28 |
| 3 | C1-C2-O3-C4 174°; C2-O3-C4-C5 72°; O3-C4-C5-C6 77°; N8-C9-C10-C11 32°; C9-C13-O14-C15 87° | 0.34 |
| 4 | C1-C2-O3-C4 178°; C2-O3-C4-C5 72°; O3-C4-C5-C6 76°; N8-C9-C10-C11 -9°; C9-C13-O14-C15 -89° | 0.88 |
| 5 | C1-C2-O3-C4 -179°; C2-O3-C4-C5 178°; O3-C4-C5-C6 -83°; N8-C9-C10-C11 -3°; C9-C13-O14-C15 91° | 1.10 |